Calculated electron affinities of radicals (isolated molecules, 298.15 K, machine-learned potential, ±0.5 kcal/mol)

radical,anion,electron affinity (kcal/mol)
CN(C)c1ccc([S])s1,CN(C)c1ccc([S-])s1,44.3